**Reaction thermochemistry, computed (isolated molecules, 298.15 K, from a machine-learned potential, ±2 kJ/mol)**

| reaction | type | ΔH (kJ/mol) | Gibbs energy of reaction (kJ/mol) |
| --- | --- | --- | --- |
| C=CCCSCC=C + [H][H] → C=CCCSCCC | hydrogenation of the C=C bond | -120.4 | -84.1 |
| C=CCCSCC=C + BrBr → C=CCCSCC(Br)CBr | addition of bromine to the C=C bond | -114.0 | -62.5 |
| C=CCCSCC=C + Cl → C=CCCSCC(C)Cl | addition of hydrogen chloride to the C=C bond | -67.2 | -21.8 |
| C=CCCSCC=C + ClCl → C=CCCSC(Cl)C=C + Cl | chlorination of a saturated carbon | -115.9 | -112.2 |
| C=CCSCC + Cl → CCSCCCCl | addition of hydrogen chloride to the C=C bond | -58.5 | -12.9 |
| C=CCSCC + C → C=CC + CCSC | exchange of groups with methane | 17.3 | 7.9 |
| C=CCSCC + ClCl → C=CCSC(C)Cl + Cl | chlorination of a saturated carbon | -129.5 | -125.8 |
| C=CCSCC + BrBr → CCSCC(Br)CBr | addition of bromine to the C=C bond | -115.4 | -66.7 |